Geometry (calculated, isolated molecules, Å, at the energy minimum)

41
C14H24BrNO
H -1.67 -0.29 -2.65
C -0.78 1.75 -1.40
H 1.35 1.76 -1.55
H 0.06 3.65 -1.05
H 0.41 -3.54 -0.32
H 1.94 -2.65 -0.19
H -1.81 4.72 0.07
Br 0.89 -2.03 -2.77
C 1.20 -3.07 2.20
H 2.29 -2.98 2.06
C 0.55 1.02 -1.60
H -2.68 1.35 -0.83
C -1.96 3.74 -0.39
H -1.08 2.12 -2.40
H -1.51 -1.53 0.13
O 0.54 -2.23 1.27
C 0.81 -2.63 3.59
H -0.68 1.99 1.40
C -1.23 -1.53 -0.93
C 0.87 -0.11 -0.60
N -1.80 0.86 -0.86
C 2.32 -0.17 -0.39
H 1.31 -3.25 4.34
H -1.54 -2.48 -1.36
C -0.05 2.71 0.86
H 0.41 0.13 0.36
H -2.66 3.20 0.24
C 3.52 -0.19 -0.23
C 0.86 -2.58 -0.06
C 0.29 -1.49 -0.97
H -0.27 -2.73 3.73
H -2.42 3.90 -1.37
H 1.09 -1.59 3.76
H -3.03 -0.64 -1.60
H 0.92 -4.11 2.03
H 0.60 0.60 -2.61
C -0.63 3.00 -0.52
C -1.97 -0.39 -1.60
H 4.57 -0.21 -0.08
H 0.96 2.31 0.81
H -0.02 3.63 1.45
SMILES: C#C[C@H]1C[C@H](C(C)C)NCC[C@]1(Br)COCC

41
C14H24BrNO
H -1.40 0.49 3.02
H -0.57 2.98 -1.46
H -0.33 0.35 -0.65
C -2.41 -3.33 -1.07
H 3.60 1.90 -1.49
C 0.27 2.67 -2.08
C -0.83 0.58 2.09
C 0.72 0.26 -0.37
H 1.58 -4.15 -0.70
H -3.21 -3.93 -1.50
H 1.77 -0.52 1.32
H -2.19 -1.73 2.16
O -1.97 -1.27 0.16
C 1.31 1.62 -0.00
H 2.91 2.73 -2.88
Br 0.42 -1.61 3.44
H 0.02 1.74 -2.58
H -1.74 -3.02 -1.88
H 2.47 1.06 -2.55
H -1.05 -2.76 1.27
H -0.18 2.45 2.89
H 1.80 3.50 -0.84
H 1.26 -0.12 -1.23
H 0.43 3.43 -2.85
C 2.70 2.02 -2.08
H 1.13 1.30 2.68
H -3.55 -1.51 -1.06
C -0.29 -0.81 1.77
H 2.30 1.43 0.45
C -1.43 -1.74 1.37
H -1.52 0.86 1.30
C 1.37 -3.20 -0.28
C 1.53 2.51 -1.23
N 0.45 2.34 0.93
C 0.21 1.69 2.22
H -1.84 -3.97 -0.39
C -2.98 -2.12 -0.37
H 0.87 3.25 1.11
C 0.88 -0.79 0.76
H -3.65 -2.43 0.44
C 1.14 -2.12 0.20
SMILES: C#C[C@H]1C[C@@H](C(C)C)NCC[C@@]1(Br)COCC

30
C11H16O3
H 3.48 -0.27 -0.86
O 2.99 -0.61 1.86
C 1.35 -1.59 -0.84
H 4.52 0.54 1.16
O 0.39 1.70 -0.45
C -3.38 0.61 -0.04
H 2.66 1.30 -0.76
C -2.09 0.86 0.74
H -4.09 1.44 0.04
C -1.06 -0.11 0.13
C -1.67 -0.55 -1.24
C 1.63 -0.75 1.54
H 1.74 -1.47 -1.86
H 1.32 -1.78 1.72
H 3.05 1.44 1.61
C -2.87 0.37 -1.45
H -1.76 1.88 0.57
H -3.62 -0.06 -2.12
O 0.83 -2.62 -0.49
H -3.88 -0.29 0.33
H -0.92 -0.99 0.75
H -0.96 -0.49 -2.06
H -1.99 -1.59 -1.17
C 1.51 -0.37 0.04
C 2.83 0.36 -0.25
C 3.43 0.53 1.14
H -2.20 0.71 1.81
C 0.28 0.54 -0.13
H 1.02 -0.08 2.16
H -2.54 1.32 -1.88
SMILES: O=C[C@]1(C(=O)C2CCCC2)CCOC1

20
C6H10N2O2
H -1.64 1.34 -0.63
N -1.17 1.33 1.32
C -0.28 0.90 2.35
N -0.51 -0.55 2.75
H 1.80 1.15 -1.63
C -0.28 -1.12 -1.25
H 0.17 1.26 -2.32
C 0.16 0.13 -0.45
H -0.28 -2.06 -0.72
C 0.85 -0.82 -2.26
C 0.85 0.64 -1.74
H -0.46 1.45 3.26
O -0.97 -1.32 1.93
H 0.65 -0.98 -3.31
C -0.93 0.98 0.11
H 0.78 0.94 2.10
H 0.90 -0.15 0.30
H -1.26 -0.95 -1.70
O -0.15 -0.84 3.88
H 1.77 -1.33 -1.98
SMILES: O=[N+]([O-])C/N=C\C1CCC1

21
C6H11O3P
C 1.24 1.52 -0.06
H -2.76 -2.02 0.24
C 0.99 -2.09 -0.40
O -0.53 3.14 0.52
C -0.74 0.10 -0.50
O -1.59 0.55 0.26
H 1.44 3.36 0.96
H 0.89 0.47 -1.88
H -1.71 -3.44 0.32
C 0.30 1.00 -1.14
H 0.65 2.09 1.89
C 0.70 2.57 0.90
C -1.73 -2.36 0.37
H 1.73 -1.54 -0.97
H -0.23 1.84 -1.59
H -1.19 2.43 0.56
H -1.38 -2.03 1.35
H 1.13 -1.86 0.66
P -0.71 -1.68 -0.98
H 1.15 -3.15 -0.56
O 2.36 1.09 0.06
SMILES: CP(C)C(=O)CC(=O)CO

10
C4H3N3
H -0.06 1.25 2.14
N -0.48 0.66 -3.28
N -0.02 0.69 1.31
C 0.20 -0.94 -0.12
C -0.14 0.28 -0.74
C 0.26 -0.63 1.21
H 0.49 -1.22 2.08
N -0.27 1.27 0.13
C -0.34 0.52 -2.14
H 0.36 -1.89 -0.59
SMILES: N#Cc1cc[nH]n1